## Computed deprotonation enthalpy by substituent (isolated molecules, 298.15 K, ±0.5 kcal/mol)

substituent,molecule,product,deprotonation enthalpy (kcal/mol)
nitro,NCCNC(=O)OC[N+](=O)[O-],NCCNC(=O)O[CH-][N+](=O)[O-],349.6
formyl,NCCNC(=O)OCC=O,NCCNC(=O)O[CH-]C=O,352.4
acetyl,CC(=O)COC(=O)NCCN,CC(=O)[CH-]OC(=O)NCCN,355.5
carboxy,NCCNC(=O)OCC(=O)O,NCCNC(=O)O[CH-]C(=O)O,360.9
methoxycarbonyl,COC(=O)COC(=O)NCCN,COC(=O)[CH-]OC(=O)NCCN,364.3
methylsulfonyl,CS(=O)(=O)COC(=O)NCCN,CS(=O)(=O)[CH-]OC(=O)NCCN,364.9
cyano,N#CCOC(=O)NCCN,N#C[CH-]OC(=O)NCCN,368.5
carbamoyl,NCCNC(=O)OCC(N)=O,NCCNC(=O)O[CH-]C(N)=O,372.8